Isomers of C6H9FO3S, computed (gas phase, 298.15 K, ±0.9 kJ/mol):

isomer: relative enthalpy (kJ/mol)
C=C[C@@H](OC(=O)CF)[S@](C)=O: 0
C=C[C@@H](OC(=O)CF)[S@@](C)=O: 2